**Reaction thermochemistry, calculated (gas phase, 298.15 K, from a machine-learned potential, ±0.8 kcal/mol)**

| reaction | heat of reaction (kcal/mol) | ΔG (kcal/mol) |
| --- | --- | --- |
| Fc1nc(Cl)cc(-c2ccccc2)n1 + chlorine, ClCl -> Fc1nc(Cl)cc(-c2ccc(Cl)cc2)n1 + hydrogen chloride, Cl | -29.1 | -28.6 |
| Fc1nc(Cl)cc(-c2ccccc2)n1 + nitric acid, O[N+](=O)[O-] -> O=[N+]([O-])c1cccc(-c2cc(Cl)nc(F)n2)c1 + water, O | -29.4 | -27.8 |
| Fc1nc(Cl)cc(-c2ccccc2)n1 + chlorine, ClCl -> Fc1nc(Cl)cc(-c2ccccc2Cl)n1 + hydrogen chloride, Cl | -26.4 | -25.6 |
| Fc1nc(Cl)cc(-c2ccccc2)n1 + nitric acid, O[N+](=O)[O-] -> O=[N+]([O-])c1ccc(-c2cc(Cl)nc(F)n2)cc1 + water, O | -29.0 | -27.6 |
| N#Cc1cc(C(=O)O)nc(C#N)n1 + chlorine, ClCl -> N#Cc1nc(C#N)c(Cl)c(C(=O)O)n1 + hydrogen chloride, Cl | -21.0 | -20.4 |
| N#Cc1cc(C(=O)O)nc(C#N)n1 + water, O -> N#Cc1cc(C(=O)O)nc(C(N)=O)n1 | -26.1 | -14.6 |
| N#Cc1cc(C(=O)O)nc(C#N)n1 -> N#Cc1ccnc(C#N)n1 + carbon dioxide, O=C=O | -8.2 | -19.0 |
| N#Cc1cc(C(F)(F)F)nc(S)n1 + chlorine, ClCl -> N#Cc1nc(S)nc(C(F)(F)F)c1Cl + hydrogen chloride, Cl | -22.2 | -21.5 |
| N#Cc1cc(C(F)(F)F)nc(S)n1 + methane, C -> hydrogen cyanide, C#N + Cc1cc(C(F)(F)F)nc(S)n1 | -0.9 | -1.9 |
| N#Cc1cc(C(F)(F)F)nc(S)n1 + nitric acid, O[N+](=O)[O-] -> N#Cc1nc(S)nc(C(F)(F)F)c1[N+](=O)[O-] + water, O | -13.5 | -12.1 |
| N#Cc1cc(C2CC2)nc([N+](=O)[O-])n1 + chlorine, ClCl -> N#Cc1cc(C2(Cl)CC2)nc([N+](=O)[O-])n1 + hydrogen chloride, Cl | -26.4 | -25.4 |
| N#Cc1cc(C2CC2)nc([N+](=O)[O-])n1 + hydrogen, [H][H] -> CC(C)c1cc(C#N)nc([N+](=O)[O-])n1 | -34.3 | -26.3 |
| N#Cc1cc(C2CC2)nc([N+](=O)[O-])n1 + methane, C -> hydrogen cyanide, C#N + Cc1cc(C2CC2)nc([N+](=O)[O-])n1 | -0.9 | -1.9 |
| N#Cc1cc(C2CC2)nc([N+](=O)[O-])n1 + hydrogen, [H][H] -> CCCc1cc(C#N)nc([N+](=O)[O-])n1 | -33.3 | -25.8 |